Conformers (calculated, isolated molecules, atoms numbered as in the SMILES, hydrogens last, ±0.004 eV)

**Br/C=C/C=C\[C@@H]1CO1**

conformer,shape,ΔE (eV)
1,C2-C3-C4-C5 179°; C4-C5-C6-C7 -149°,0.000
2,C2-C3-C4-C5 -180°; C4-C5-C6-C7 77°,0.039
3,C2-C3-C4-C5 41°; C4-C5-C6-C7 -140°,0.098
4,C2-C3-C4-C5 -42°; C4-C5-C6-C7 -179°,0.123
5,C2-C3-C4-C5 -32°; C4-C5-C6-C7 -60°,0.174

**Br/C=C\C=C\[C@@H]1CO1**

conformer,shape,ΔE (eV)
1,C2-C3-C4-C5 -179°; C4-C5-C6-C7 -151°,0.000
2,C2-C3-C4-C5 179°; C4-C5-C6-C7 67°,0.031
3,C2-C3-C4-C5 31°; C4-C5-C6-C7 71°,0.181
4,C2-C3-C4-C5 -24°; C4-C5-C6-C7 70°,0.188
5,C2-C3-C4-C5 22°; C4-C5-C6-C7 -42°,0.282

**Br/C=C/C=C\Cc1ccccc1**

conformer,shape,ΔE (eV)
1,C2-C3-C4-C5 180°; C4-C5-C6-C7 -111°; C5-C6-C7-C8 60°,0.000
2,C2-C3-C4-C5 -180°; C4-C5-C6-C7 113°; C5-C6-C7-C8 118°,0.000
3,C2-C3-C4-C5 -179°; C4-C5-C6-C7 -118°; C5-C6-C7-C8 -123°,0.001

**Br/C=C\C=C/Cc1ccccc1**

conformer,shape,ΔE (eV)
1,C2-C3-C4-C5 180°; C4-C5-C6-C7 -112°; C5-C6-C7-C8 53°,0.000
2,C2-C3-C4-C5 -177°; C4-C5-C6-C7 115°; C5-C6-C7-C8 -65°,0.003
3,C2-C3-C4-C5 178°; C4-C5-C6-C7 -123°; C5-C6-C7-C8 79°,0.011
4,C2-C3-C4-C5 -179°; C4-C5-C6-C7 -91°; C5-C6-C7-C8 127°,0.055

**Br/C=C\C=C\Cc1ccccc1**

conformer,shape,ΔE (eV)
1,C2-C3-C4-C5 -180°; C4-C5-C6-C7 0°; C5-C6-C7-C8 89°,0.000
2,C2-C3-C4-C5 180°; C4-C5-C6-C7 -121°; C5-C6-C7-C8 -100°,0.010
3,C2-C3-C4-C5 179°; C4-C5-C6-C7 -121°; C5-C6-C7-C8 84°,0.013
4,C2-C3-C4-C5 38°; C4-C5-C6-C7 1°; C5-C6-C7-C8 85°,0.172
5,C2-C3-C4-C5 -42°; C4-C5-C6-C7 -120°; C5-C6-C7-C8 -134°,0.172

**Br/C=C/C=C/c1cccs1**

conformer,shape,ΔE (eV)
1,C2-C3-C4-C5 180°; C4-C5-C6-C7 -179°,0.000
2,C2-C3-C4-C5 180°; C4-C5-C6-C7 0°,0.049
3,C2-C3-C4-C5 34°; C4-C5-C6-C7 -175°,0.136
4,C2-C3-C4-C5 33°; C4-C5-C6-C7 8°,0.184